Distorted molecules: computed positions (Å) and forces (kcal/mol/Å, ±0.2); atoms in the order of the SMILES, hydrogens last

CN(C)c1ccc[nH]1:

Energy above the relaxed shape: 7.7 kcal/mol

C1: at (-1.883, 0.523, 0.752); force (14.8, 4.4, -12.3)
N2: at (-0.462, 0.207, 0.998); force (-21.5, 6.5, 31.1)
C3: at (-0.360, -0.950, 1.873); force (5.7, -30.1, -50.9)
C4: at (0.323, 0.113, -0.125); force (6.6, 26.5, -26.5)
C5: at (0.982, -0.901, -0.728); force (31.8, -2.5, -35.3)
C6: at (1.698, -0.352, -1.880); force (-24.6, 22.0, 18.1)
C7: at (1.379, 1.017, -1.931); force (36.1, -59.3, -24.7)
N8: at (0.595, 1.241, -0.883); force (-51.2, 75.9, 50.0)
H9: at (-1.943, 1.422, 0.127); force (-1.6, -7.3, 1.3)
H10: at (-2.387, -0.315, 0.248); force (-0.6, 3.6, 1.2)
H11: at (-2.381, 0.750, 1.687); force (0.1, -2.2, 4.7)
H12: at (0.679, -1.193, 2.063); force (3.7, 5.1, 4.2)
H13: at (-0.887, -0.788, 2.772); force (-13.1, 4.2, 20.8)
H14: at (-0.774, -1.863, 1.326); force (4.0, 18.0, 18.3)
H15: at (1.041, -1.906, -0.401); force (-1.7, -14.4, 4.2)
H16: at (2.293, -0.889, -2.584); force (5.0, -4.2, -3.5)
H17: at (1.720, 1.767, -2.634); force (-6.5, -1.1, 7.3)
H18: at (0.259, 2.208, -0.623); force (13.2, -44.9, -7.9)

OCCc1ccc(Cc2ccccc2)cc1:

Energy above the relaxed shape: 253.8 kcal/mol

O1: at (-1.952, 1.795, 3.222); force (68.7, -15.5, -114.6)
C2: at (-3.052, 1.051, 2.926); force (-52.6, -103.2, 66.0)
C3: at (-2.639, -0.579, 2.954); force (-148.8, 62.5, -211.5)
C4: at (-1.757, -0.792, 1.587); force (-272.0, 26.4, 191.8)
C5: at (-2.172, -1.014, 0.395); force (-291.2, 30.8, -17.0)
C6: at (-1.542, -1.167, -0.664); force (151.6, -20.9, -177.3)
C7: at (-0.121, -1.116, -0.687); force (-93.5, -4.9, 167.3)
C8: at (0.676, -1.374, -1.796); force (173.1, -10.8, 90.3)
C9: at (1.646, -0.198, -1.967); force (82.6, -44.6, 37.7)
C10: at (1.170, 1.107, -2.132); force (70.3, 28.9, -20.4)
C11: at (2.141, 2.231, -2.338); force (8.2, -285.5, 64.5)
C12: at (3.472, 1.956, -2.338); force (15.0, 142.0, -7.1)
C13: at (3.924, 0.819, -1.931); force (102.3, -249.3, 56.7)
C14: at (3.129, -0.502, -1.681); force (-99.2, 231.0, -68.5)
C15: at (0.180, -1.033, 0.710); force (214.9, -10.2, -46.6)
C16: at (-0.586, -0.875, 1.841); force (327.5, -9.3, 50.8)
H17: at (-1.414, 1.452, 2.296); force (-23.6, 47.7, 90.6)
H18: at (-3.645, 1.236, 2.007); force (13.6, 7.0, 9.0)
H19: at (-3.728, 1.006, 3.838); force (9.2, 20.8, -26.8)
H20: at (-3.794, -1.077, 2.707); force (76.4, 22.4, 23.3)
H21: at (-2.285, -0.820, 3.835); force (51.0, -33.7, 92.4)
H22: at (-3.352, -0.863, 0.108); force (56.4, -16.0, 33.5)
H23: at (-1.903, -1.364, -1.628); force (-35.1, -1.5, -23.1)
H24: at (0.182, -1.482, -2.597); force (-89.2, -25.2, -136.6)
H25: at (1.306, -2.346, -1.569); force (-25.5, 41.3, -17.3)
H26: at (0.110, 1.258, -2.278); force (-0.5, 4.4, 3.4)
H27: at (1.749, 2.997, -2.585); force (-102.9, 233.6, -67.4)
H28: at (4.187, 2.854, -2.431); force (-24.1, -36.8, -4.3)
H29: at (5.118, 0.476, -1.819); force (-70.8, 41.1, -9.2)
H30: at (3.602, -1.376, -1.575); force (30.7, -73.3, 13.1)
H31: at (1.551, -1.101, 0.983); force (-93.7, 5.5, -20.7)
H32: at (0.003, -0.774, 2.796); force (-28.6, -4.7, -22.0)

C=C[C@@H](O/C=C\C1CCC1)c1ccc(Cl)cc1:

Energy above the relaxed shape: 64.6 kcal/mol

C1: at (1.346, -2.773, 1.586); force (-20.8, 28.3, -22.9)
C2: at (2.250, -1.926, 1.002); force (-100.1, -6.4, 4.5)
C3: at (1.828, -0.881, -0.022); force (14.8, -43.5, -65.7)
O4: at (0.415, -1.070, -0.355); force (27.0, 15.2, 3.5)
C5: at (0.010, -0.327, -1.458); force (53.1, -12.3, 11.5)
C6: at (-1.254, -0.109, -1.710); force (-25.0, -44.8, 66.7)
C7: at (-2.369, -0.608, -0.802); force (-37.9, 29.5, -41.3)
C8: at (-3.530, 0.485, -0.512); force (16.4, -109.4, 54.6)
C9: at (-4.584, -0.751, -0.554); force (72.3, 52.1, -59.5)
C10: at (-3.513, -1.509, -1.427); force (-2.8, 31.7, 15.5)
C11: at (2.191, 0.531, 0.304); force (-54.2, -41.3, 47.8)
C12: at (1.415, 1.200, 1.233); force (-41.6, 62.0, 43.1)
C13: at (1.720, 2.533, 1.736); force (-42.8, -130.3, -40.7)
C14: at (2.878, 2.947, 1.227); force (-66.8, 186.5, 126.3)
Cl15: at (3.236, 4.682, 1.729); force (3.2, -19.9, -7.8)
C16: at (3.658, 2.384, 0.447); force (186.3, -87.6, -168.1)
C17: at (3.346, 1.064, -0.029); force (70.8, 59.4, -24.3)
H18: at (0.196, -2.711, 1.276); force (66.4, -8.5, 18.9)
H19: at (1.707, -3.429, 2.391); force (-11.4, 3.9, -12.4)
H20: at (3.220, -1.889, 1.341); force (50.0, 1.4, 11.6)
H21: at (2.471, -1.162, -0.984); force (-29.7, 12.5, 34.2)
H22: at (0.851, -0.011, -2.093); force (-12.8, -0.4, 4.2)
H23: at (-1.494, 0.362, -2.576); force (-18.2, 31.9, -54.2)
H24: at (-2.032, -1.075, 0.099); force (9.4, 0.6, 12.5)
H25: at (-3.632, 1.138, -1.276); force (-8.9, 45.1, -56.6)
H26: at (-3.388, 0.967, 0.426); force (-3.9, 14.1, 15.4)
H27: at (-4.660, -1.162, 0.370); force (-7.9, -27.7, 62.5)
H28: at (-5.517, -0.480, -0.956); force (-27.3, -1.9, -14.3)
H29: at (-3.641, -1.229, -2.466); force (-0.6, -3.9, -6.0)
H30: at (-3.429, -2.570, -1.307); force (1.2, -12.7, -1.2)
H31: at (0.458, 0.807, 1.579); force (7.6, -6.7, -6.1)
H32: at (1.007, 3.017, 2.323); force (-10.4, 20.6, 20.3)
H33: at (4.638, 2.952, 0.012); force (-58.8, -36.8, 29.6)
H34: at (4.019, 0.575, -0.715); force (3.4, -0.9, -1.7)

COP(=O)(OC)O[C@@H](C)CC[N+](=O)[O-]:

Energy above the relaxed shape: 9.0 kcal/mol

C1: at (-3.398, -0.111, 0.475); force (-14.1, -7.8, -10.4)
O2: at (-2.128, 0.496, 0.479); force (37.5, 4.9, -32.2)
P3: at (-1.231, 0.279, -0.864); force (-13.0, 11.9, -13.7)
O4: at (-1.967, 0.202, -2.150); force (17.1, 6.5, 42.2)
O5: at (-0.127, 1.420, -0.702); force (-8.7, -4.4, 1.1)
C6: at (-0.460, 2.799, -0.948); force (-57.1, -12.8, -9.2)
O7: at (-0.351, -0.991, -0.610); force (-1.8, -7.4, 6.5)
C8: at (0.466, -1.127, 0.604); force (12.5, 17.0, -34.9)
C9: at (-0.024, -2.259, 1.393); force (-44.7, 1.6, 32.2)
C10: at (1.893, -1.363, 0.114); force (15.9, 22.5, 36.2)
C11: at (2.486, -0.218, -0.702); force (-17.5, -7.1, -8.2)
N12: at (2.653, 1.081, 0.059); force (-2.1, -7.6, -71.9)
O13: at (2.593, 1.040, 1.238); force (-1.6, 5.5, 62.1)
O14: at (2.862, 2.074, -0.637); force (-0.9, -6.3, 9.8)
H15: at (-3.961, 0.214, -0.407); force (2.1, -8.3, 3.7)
H16: at (-3.894, 0.243, 1.352); force (-8.0, 2.9, 12.9)
H17: at (-3.305, -1.202, 0.526); force (-3.1, 4.7, -4.0)
H18: at (-1.167, 3.151, -0.167); force (9.5, -5.6, -10.6)
H19: at (-0.967, 2.860, -1.944); force (12.3, 2.6, 19.0)
H20: at (0.407, 3.395, -0.914); force (27.2, 6.9, -0.7)
H21: at (0.364, -0.199, 1.141); force (6.0, 6.4, 7.3)
H22: at (0.541, -2.378, 2.317); force (3.2, -2.2, -3.6)
H23: at (-1.084, -2.065, 1.701); force (19.1, -3.3, -4.8)
H24: at (-0.041, -3.153, 0.818); force (5.1, -19.0, -8.8)
H25: at (2.518, -1.477, 1.039); force (-10.2, -4.4, -19.0)
H26: at (1.918, -2.280, -0.465); force (2.2, -1.3, -2.8)
H27: at (1.836, -0.011, -1.556); force (7.2, 6.1, 4.2)
H28: at (3.479, -0.448, -1.056); force (6.1, -2.0, -2.4)

O=C1OC[C@@H](S)[C@@H]1CO:

Energy above the relaxed shape: 107.0 kcal/mol

O1: at (-0.660, 0.350, -2.464); force (-99.5, 69.7, -156.6)
C2: at (-0.169, -0.030, -1.537); force (124.9, -44.1, 208.3)
O3: at (0.783, -0.965, -1.546); force (43.3, -94.1, -31.7)
C4: at (1.265, -1.597, -0.303); force (-0.9, 280.1, 45.0)
C5: at (0.295, -0.729, 0.701); force (-14.6, -87.3, 49.1)
S6: at (0.917, -0.487, 2.445); force (52.2, 42.5, -61.6)
C7: at (-0.161, 0.462, -0.037); force (68.6, -27.9, -43.6)
C8: at (-1.443, 0.942, 0.249); force (-94.4, -109.9, 162.2)
O9: at (-1.897, 2.005, -0.224); force (-17.8, 174.6, -225.6)
H10: at (2.262, -0.856, 0.043); force (-42.9, -65.2, -34.6)
H11: at (1.423, -2.564, -0.157); force (2.5, -94.8, -6.1)
H12: at (-0.560, -1.297, 1.062); force (-11.5, -12.8, -18.9)
H13: at (2.003, 0.341, 1.859); force (-35.2, -29.5, 36.2)
H14: at (0.700, 1.098, 0.188); force (-8.8, 26.1, -20.9)
H15: at (-1.692, 1.173, 1.301); force (30.7, -23.1, 18.1)
H16: at (-2.290, 0.221, 0.108); force (27.1, -30.0, -6.7)
H17: at (-1.731, 1.890, -1.309); force (-23.4, 25.5, 87.3)

CO[C@@](O)(CS)Oc1ccccc1:

Energy above the relaxed shape: 9.9 kcal/mol

C1: at (2.070, -0.953, 2.071); force (-28.1, -51.8, -44.7)
O2: at (2.065, -0.565, 0.665); force (10.3, -11.4, 33.3)
C3: at (1.522, 0.654, 0.481); force (-22.1, 26.7, -16.3)
O4: at (2.127, 1.604, 1.274); force (-17.6, 54.2, -22.8)
C5: at (1.650, 0.949, -1.021); force (29.8, 21.1, 9.6)
S6: at (1.083, 2.599, -1.486); force (-4.3, -4.3, 2.1)
O7: at (0.129, 0.764, 0.873); force (6.3, -23.1, -13.1)
C8: at (-0.794, 0.039, 0.137); force (-12.3, 18.0, 23.2)
C9: at (-2.043, 0.656, 0.065); force (-5.5, 6.4, -11.7)
C10: at (-3.085, 0.033, -0.625); force (-5.7, 2.7, 7.1)
C11: at (-2.920, -1.240, -1.180); force (32.1, 34.3, 21.7)
C12: at (-1.668, -1.821, -1.058); force (-12.4, -47.0, -21.0)
C13: at (-0.630, -1.234, -0.384); force (36.9, 1.8, 2.1)
H14: at (2.428, -1.986, 2.082); force (5.2, 8.2, -1.1)
H15: at (2.626, -0.341, 2.683); force (31.5, 33.6, 22.7)
H16: at (1.054, -0.999, 2.413); force (-12.8, 4.8, 5.4)
H17: at (1.716, 2.501, 0.950); force (26.4, -54.1, 21.1)
H18: at (2.725, 0.982, -1.243); force (-5.5, -3.8, 2.5)
H19: at (1.218, 0.193, -1.628); force (-11.3, -12.8, -8.8)
H20: at (-0.220, 2.317, -1.377); force (-1.7, 2.6, -0.2)
H21: at (-2.154, 1.661, 0.491); force (-0.1, -12.2, -3.3)
H22: at (-4.044, 0.544, -0.697); force (4.5, -3.0, -0.2)
H23: at (-3.694, -1.702, -1.696); force (-27.0, -17.7, -17.8)
H24: at (-1.510, -2.836, -1.497); force (-2.4, 22.9, 9.9)
H25: at (0.351, -1.720, -0.323); force (-14.1, 3.9, 0.4)